## Isomers (calculated, gas phase, 298.15 K)

### C6H8FNO (±0.8 kJ/mol)

isomer: enthalpy above the lowest of these (kJ/mol)
CC(=O)N/C=C\C=C\F: 6
CC(=O)N/C=C/C=C/F: 5
CC(=O)N/C=C\C=C/F: 4
CC(=O)N/C=C/C=C\F: 0

### C10H22N2O (±2 kJ/mol)

CN(C)[C@@H]1CN(C(C)(C)C)CCO1: 194
CCNC(=O)[C@@H](CCN)C(C)(C)C: 41
CC(C)CNC(=O)NCC(C)(C)C: 0

### C8H11NOS (±0.9 kJ/mol)

N#C[C@@H]1[C@H]2CC[C@@H]2OC[C@@H]1S: 32
N#C[C@@H]1[C@@H]2CC[C@H]2OC[C@H]1S: 27
N#C[C@@H]1[C@H]2CC[C@@H]2OC[C@H]1S: 26
N#C[C@@H]1[C@@H]2CC[C@@H]2OC[C@@H]1S: 0

### C9H11N3O4 (±1.1 kJ/mol)

CO[C@@H](C(N)=O)[C@@]1(O)C[C@@H](O)C1(C#N)C#N: 10
CO[C@@H](C(N)=O)[C@]1(O)C[C@@H](O)C1(C#N)C#N: 5
CO[C@@H](C(N)=O)[C@]1(O)C[C@H](O)C1(C#N)C#N: 4
CO[C@@H](C(N)=O)[C@@]1(O)C[C@H](O)C1(C#N)C#N: 0

### C8H8FNOS (±2 kJ/mol)

O=N[C@@H](S)Cc1ccc(F)cc1: 261
O/N=C(\S)Cc1ccc(F)cc1: 175
O=C(NCF)c1cccc(S)c1: 5
O=C(CF)Nc1cccc(S)c1: 5
O=C(NCS)c1cccc(F)c1: 2
O=C(N[C@@H](F)S)c1ccccc1: 0

### C10H8FNO3 (±3 kJ/mol)

N#CCOC(=O)OCc1ccc(F)cc1: 107
O=C1NC(=O)[C@@H](Oc2ccccc2)[C@@H]1F: 63
O=C(O)[C@@H]1C(=O)N[C@H]1c1ccc(F)cc1: 49
NC(=O)C(=O)CC(=O)c1ccc(F)cc1: 38
O=C1NC(=O)[C@@H](c2ccc(F)cc2)[C@@H]1O: 0

### C12H14N6O3 (±1.3 kJ/mol)

CC(=O)N[C@@H]1CO[C@@H](/C=N/c2cn[nH]n2)[C@H]1C(=O)CC#N: 15
CC(=O)N[C@@H]1CO[C@H](/C=N/c2cn[nH]n2)[C@@H]1C(=O)CC#N: 15
CC(=O)N[C@@H]1CO[C@@H](/C=N\c2cn[nH]n2)[C@H]1C(=O)CC#N: 0
CC(=O)N[C@@H]1CO[C@@H](/C=N\c2cn[nH]n2)[C@@H]1C(=O)CC#N: 0

### C3H4O4 (±1.4 kJ/mol)

O=C[C@@H]1COOO1: 494
O=C[C@@H]1OCOO1: 299
O=C(O)[C@@H]1COO1: 264
O=C(O)[C@@H]1O[C@@H]1O: 0